# Computed heats of reaction (isolated molecules, 298.15 K, ±3 kJ/mol)

reaction	ΔH (kJ/mol)
CSC1CC(Cc2ccccc2)CO1 + C -> CSC1CC(C)CO1 + Cc1ccccc1	14
CSC1CC(Cc2ccccc2)CO1 + O[N+](=O)[O-] -> CSC1CC(Cc2cccc([N+](=O)[O-])c2)CO1 + O	-126
CSC1CC(Cl)CO1 -> CSC1C=CCO1 + Cl	61
CSC1CC(Cl)CO1 + ClCl -> CSC1(Cl)CC(Cl)CO1 + Cl	-127